Distorted molecules, computed positions (Å), displacements from the relaxed shape (Å), forces (eV/Å, ±0.009) and work on the way back, half of force times distance (eV). Atoms in the order of the SMILES, hydrogens last

# C[S@](=O)/C=C(/O)CS

16
positions, displacements, forces, work
C 1.62 0.18 -2.17 0.01 -0.03 0.01 -2.03 1.85 0.89 0.03
S 1.68 -0.59 -0.56 0.00 0.02 0.02 -0.66 -2.55 -0.74 0.03
O 0.83 -1.87 -0.70 -0.02 -0.03 0.01 1.17 1.81 0.27 0.04
C 0.82 0.61 0.31 0.00 -0.02 -0.02 -1.52 0.71 1.08 0.02
C -0.44 0.58 0.83 0.00 0.00 0.01 0.69 -1.00 -1.29 0.01
O -0.88 1.64 1.52 0.00 0.00 -0.01 -0.89 0.03 0.88 0.00
C -1.43 -0.53 0.57 0.00 0.00 -0.03 -0.46 0.73 0.78 0.01
S -2.37 -0.92 2.09 -0.02 0.01 -0.03 0.57 -0.25 0.32 0.01
H 2.08 1.17 -2.12 0.01 -0.02 -0.02 -0.14 -0.20 0.05 0.00
H 0.54 0.28 -2.48 -0.02 -0.01 -0.01 1.02 -0.10 0.36 0.01
H 2.12 -0.40 -2.86 -0.03 0.02 0.02 1.13 -1.41 -1.29 0.04
H 1.39 1.48 0.59 -0.04 0.00 0.02 0.46 0.22 -0.07 0.01
H -1.65 1.33 2.05 -0.02 -0.01 -0.01 0.75 0.28 -0.52 0.01
H -0.96 -1.41 0.18 -0.01 -0.01 -0.01 0.27 -0.28 -0.31 0.00
H -2.21 -0.16 -0.11 -0.02 0.02 -0.01 0.23 -0.14 0.05 0.00
H -1.32 -1.43 2.82 -0.01 0.00 0.02 -0.58 0.31 -0.49 0.00

Sum of the work: 0.23 eV. Energy above the relaxed shape: 0.25 eV

# FC(F)[C@H]1COO1

11
positions, displacements, forces, work
F 1.19 -1.42 1.68 0.06 -0.04 0.10 -2.87 1.96 -2.75 0.26
C 0.50 -0.92 0.39 -0.18 0.10 0.03 8.84 -7.53 0.04 1.17
F 1.82 -1.09 -0.47 0.08 -0.04 0.02 -3.68 0.92 1.41 0.15
C 0.07 0.37 0.33 -0.07 -0.01 -0.08 11.50 4.74 -0.93 0.39
C -0.78 0.83 -0.72 -0.19 0.03 0.13 35.30 7.04 -23.39 4.77
O -1.69 0.64 -0.29 0.15 0.17 -0.09 -36.75 -7.98 17.27 4.21
O -0.90 0.56 1.08 0.22 0.15 -0.03 -10.16 1.71 9.17 1.13
H -0.10 -1.73 0.04 -0.04 0.02 0.01 -0.58 -0.41 0.13 -0.01
H 0.98 1.11 0.85 0.11 0.06 0.00 -1.58 -1.99 -2.02 0.15
H -0.56 0.02 -1.79 -0.14 -0.20 -0.04 -0.41 1.84 1.29 0.18
H -0.53 1.88 -1.06 0.00 0.01 0.00 0.39 -0.28 -0.24 0.00

Sum of the work: 12.40 eV. Energy above the relaxed shape: 10.21 eV

# O=C(NO)Nc1ccco1

16
positions, displacements, forces, work
O -0.18 0.51 2.24 -0.03 -0.03 0.03 -0.28 -0.25 -1.15 0.01
C 0.53 -0.19 1.56 -0.06 0.00 -0.03 2.77 -0.93 2.46 0.12
N 1.61 -0.94 2.34 0.04 0.00 0.06 -1.00 0.69 -1.95 0.08
O 2.67 -1.38 1.44 0.04 0.02 -0.02 -0.82 0.44 0.99 0.02
N 0.56 -0.45 0.21 0.02 -0.02 -0.05 -3.85 3.14 5.23 0.20
C -0.40 0.15 -0.51 -0.01 0.00 0.07 4.22 -3.26 -5.65 0.22
C -1.35 0.97 -0.43 0.10 -0.01 -0.02 -6.46 4.65 4.36 0.39
C -1.93 1.16 -1.71 0.05 -0.03 0.01 -3.59 2.30 -2.28 0.14
C -1.25 0.50 -2.64 -0.04 0.02 -0.06 2.32 -0.56 6.63 0.25
O -0.20 -0.13 -1.88 0.01 0.04 0.01 -0.15 -0.63 -0.63 0.02
H 2.00 -0.37 3.10 0.05 0.01 0.07 -0.28 -0.07 -0.90 0.04
H 2.61 -2.31 1.63 -0.03 0.03 0.01 0.38 -0.46 -0.21 0.01
H 1.24 -0.97 -0.11 -0.05 0.00 0.05 3.79 -2.88 -2.23 0.15
H -1.79 1.34 0.55 -0.01 -0.04 0.02 0.83 -0.47 -1.72 0.01
H -2.88 1.77 -2.06 -0.05 -0.02 -0.07 2.07 -1.16 1.43 0.09
H -1.19 0.37 -3.61 0.02 0.04 0.03 0.04 -0.55 -4.37 0.08

Sum of the work: 1.82 eV. Energy above the relaxed shape: 1.80 eV

# O=C1[C@H](CF)CC[C@@H]1c1ccc(F)cc1

27
positions, displacements, forces, work
O -0.58 2.18 -0.52 0.00 -0.01 -0.01 -0.49 0.37 -0.28 0.00
C 0.35 1.43 -0.54 -0.02 -0.01 -0.03 0.63 -0.01 0.63 0.02
C 1.47 1.43 -1.59 0.02 0.01 0.01 -0.31 -0.15 -0.70 0.01
C 0.82 1.19 -2.94 0.02 -0.02 0.01 0.44 0.95 -0.74 0.01
F 0.21 -0.03 -2.98 0.04 0.00 -0.01 -0.50 -0.94 0.16 0.01
C 2.42 0.29 -1.15 0.01 -0.02 0.02 -0.20 0.21 -0.94 0.01
C 1.58 -0.64 -0.29 0.01 -0.03 -0.02 -0.99 0.78 0.67 0.02
C 0.62 0.35 0.51 -0.04 0.01 0.00 2.49 0.01 -0.49 0.05
C -0.57 -0.26 1.11 -0.01 0.01 -0.02 -0.65 -0.48 2.18 0.02
C -1.57 -0.80 0.31 0.01 -0.02 -0.01 -0.01 0.37 -0.30 0.00
C -2.69 -1.36 0.89 0.01 0.01 0.01 -0.27 -0.59 0.08 0.00
C -2.76 -1.48 2.26 0.03 -0.03 0.00 -0.64 0.22 0.52 0.01
F -3.88 -2.05 2.80 -0.01 -0.02 -0.01 0.61 0.18 -0.28 0.00
C -1.81 -0.98 3.12 0.00 -0.02 0.03 0.89 0.37 -2.92 0.05
C -0.68 -0.36 2.54 0.01 0.00 0.03 -2.32 -1.22 -2.68 0.05
H 1.90 2.44 -1.66 -0.02 0.03 -0.03 0.04 -0.48 0.29 0.01
H 0.05 1.96 -3.11 0.01 -0.01 0.02 0.20 -0.15 0.06 0.00
H 1.52 1.20 -3.80 -0.02 -0.02 -0.05 -0.17 0.18 0.73 0.02
H 2.88 -0.23 -2.01 0.05 -0.01 0.02 -0.22 0.20 0.23 0.00
H 3.21 0.73 -0.59 -0.03 0.00 0.01 0.66 0.18 0.57 0.01
H 2.16 -1.23 0.39 -0.02 0.00 0.01 0.25 -0.27 0.24 0.00
H 0.97 -1.29 -0.90 0.01 -0.02 -0.01 -0.05 -0.03 -0.06 0.00
H 1.27 0.84 1.31 0.01 0.01 0.02 -0.84 -0.45 -0.91 0.02
H -1.49 -0.72 -0.77 0.01 -0.01 -0.01 -0.05 -0.06 0.23 0.00
H -3.50 -1.77 0.30 -0.01 0.00 0.03 0.02 0.05 -0.06 0.00
H -1.90 -1.08 4.14 0.02 -0.05 -0.02 -0.25 -0.19 2.27 0.02
H 0.08 0.00 3.12 -0.01 -0.04 -0.03 1.76 0.95 1.47 0.05

Sum of the work: 0.40 eV. Energy above the relaxed shape: 0.40 eV

# C#CC[C@H]1NC(=O)[C@H]1Cl

15
positions, displacements, forces, work
C -0.43 -1.46 2.74 -0.07 0.00 -0.05 0.02 -1.09 4.03 0.10
C -0.31 -1.35 1.54 -0.04 0.02 -0.05 0.62 0.38 -0.84 -0.01
C -0.15 -1.16 0.06 0.02 0.04 -0.08 2.53 1.03 2.50 0.05
C -0.51 0.48 -0.19 -0.01 0.24 0.05 -0.62 -7.62 -2.88 0.98
N 0.48 1.29 0.22 0.02 0.06 -0.02 0.49 1.87 -1.93 -0.08
C 0.89 1.71 -1.08 -0.01 0.09 -0.08 0.99 -0.47 1.11 0.07
O 1.84 2.36 -1.42 0.10 -0.03 -0.05 -1.15 -0.36 -0.12 0.05
C -0.23 0.75 -1.67 -0.09 0.05 0.00 4.17 0.00 1.38 0.19
Cl 0.54 -0.45 -2.74 0.04 0.04 0.06 -0.69 0.33 0.32 0.00
H -0.44 -1.73 3.92 0.00 -0.16 0.08 -0.06 1.03 -3.83 0.24
H -0.73 -1.98 -0.28 0.12 -0.10 0.09 -1.21 -0.12 -1.49 0.13
H 0.96 -1.48 -0.21 0.12 -0.05 -0.02 -2.12 1.17 0.47 0.16
H -1.53 0.43 0.03 0.00 -0.04 -0.01 -1.26 1.25 1.03 0.03
H 0.69 1.47 1.13 -0.05 -0.03 -0.04 1.09 0.97 2.40 0.09
H -0.93 1.28 -2.15 0.00 0.03 0.03 -2.81 1.63 -2.15 0.01

Sum of the work: 2.01 eV. Energy above the relaxed shape: 2.15 eV

# C[Si](C)(C)O/C=C\F

19
positions, displacements, forces, work
C -0.12 -1.65 0.90 0.00 0.00 0.00 0.04 -2.29 0.55 0.00
Si 0.84 -0.27 0.42 0.39 -0.31 0.05 -6.36 5.99 -0.08 2.17
C 1.43 0.85 1.73 0.00 0.00 0.00 1.15 -0.53 0.45 0.00
C 1.44 -0.01 -1.20 0.00 0.00 0.00 1.65 -0.58 -1.53 0.00
O -0.86 1.07 0.21 0.00 0.00 0.00 0.87 -0.99 -0.14 0.00
C -1.93 1.09 -0.60 0.00 0.00 0.00 1.52 -0.21 0.99 0.00
C -2.29 0.22 -1.54 0.00 0.00 0.00 -0.66 0.41 -0.20 0.00
F -1.55 -0.87 -1.83 0.00 0.00 0.00 0.40 -0.55 -0.12 0.00
H 0.75 -2.28 1.12 0.00 0.00 0.00 -0.12 -1.25 0.42 0.00
H -0.72 -1.58 1.81 0.00 0.00 0.00 0.32 0.41 -0.10 0.00
H -0.71 -2.14 0.13 0.00 0.00 0.00 0.25 0.25 -0.15 0.00
H 0.84 0.91 2.65 0.00 0.00 0.00 -0.15 -0.34 -0.32 0.00
H 2.33 0.28 1.94 0.00 0.00 0.00 0.79 0.37 0.87 0.00
H 1.72 1.86 1.45 0.00 0.00 0.00 -0.11 -0.30 -0.39 0.00
H 1.74 1.00 -1.49 0.00 0.00 0.00 -0.14 -0.08 0.51 0.00
H 0.88 -0.45 -2.02 0.00 0.00 0.00 -0.13 -0.15 0.32 0.00
H 2.35 -0.59 -1.05 0.00 0.00 0.00 0.90 -0.18 -0.96 0.00
H -2.58 1.94 -0.44 0.00 0.00 0.00 -0.22 0.11 -0.07 0.00
H -3.17 0.32 -2.14 0.00 0.00 0.00 -0.01 -0.07 -0.06 0.00

Sum of the work: 2.17 eV. Energy above the relaxed shape: 2.81 eV